## Calculated enthalpies of isomers (gas phase, 298.15 K, machine-learned potential, ±0.016 eV)

### C2H6ClNO2S2

| isomer | enthalpy above the lowest of these (eV) |
| --- | --- |
| O=S(=O)(CS)NCCl | 0.000 |
| O=S(=O)(CCl)NCS | 0.296 |

### C14H18N2O5

| isomer | enthalpy above the lowest of these (eV) |
| --- | --- |
| COC(=O)[C@H]1C[C@H](C(=O)Oc2cc[nH]n2)CCC[C@@H]1C=O | 0.000 |
| COC(=O)[C@H]1C[C@@H](C(=O)Oc2cc[nH]n2)CCC[C@@H]1C=O | 0.083 |
| COC(=O)[C@H]1C[C@H](C(=O)Oc2cc[nH]n2)CCC[C@H]1C=O | 0.095 |
| COC(=O)[C@H]1C[C@@H](C(=O)Oc2cc[nH]n2)CCC[C@H]1C=O | 0.119 |

### C9H11N3O2

| isomer | enthalpy above the lowest of these (eV) |
| --- | --- |
| NC(=O)NC(=O)NCc1ccccc1 | 0.000 |
| CC(=O)NC(=O)Nc1ccc(N)cc1 | 0.235 |
| CC(=O)CNC(=O)Nc1ccncc1 | 1.129 |
| CC(=O)NNC(=O)Nc1ccccc1 | 1.440 |
| N[C@H](C=O)C(=O)NCc1ccncc1 | 1.713 |
| CC(=O)NC[C@](N)(C#N)c1ccco1 | 2.220 |
| NC(=O)C/C(=N\O)c1ccc(N)cc1 | 2.265 |
| C/N=C(\N)Cc1ccc([N+](=O)[O-])cc1 | 4.402 |
| N=C(CCN)c1ccc([N+](=O)[O-])cc1 | 4.668 |
| NC[C@H]1N[C@@H]1c1ccc([N+](=O)[O-])cc1 | 5.354 |
| NC[C@H]1CN1c1ccc([N+](=O)[O-])cc1 | 5.507 |
| NC[N@]1C[C@H]1c1ccc([N+](=O)[O-])cc1 | 5.515 |